Tautomeric equilibria (computed, gas phase, 298.15 K, machine-learned potential, ±2 kJ/mol)

| tautomer A | tautomer B | ΔH (A to B) (kJ/mol) | ΔG (A to B) (kJ/mol) | B at equilibrium (%) |
| --- | --- | --- | --- | --- |
| CC=C(O)ON=Cc1ccc(F)cc1 | CCC(=O)ON=Cc1ccc(F)cc1 | -92.5 | -93.5 | >99 |
| CCC=NOC(=O)C=C(O)O | CCC=NOC(=O)CC(=O)O | -31.2 | -34.1 | >99 |
| CCC=NOC(O)=CC(=O)O | CCC=NOC(=O)CC(=O)O | -63.0 | -64.1 | >99 |
| C=C(O)ON=CCC | CCC=NOC(C)=O | -94.3 | -95.4 | >99 |
| C=c1ccc(=CNOC(=O)CCC)cc1 | CCCC(=O)ON=Cc1ccc(C)cc1 | -120.8 | -125.6 | >99 |
| CCC=C(O)ON=Cc1ccc(C)cc1 | CCCC(=O)ON=Cc1ccc(C)cc1 | -92.1 | -91.7 | >99 |
| C=c1ccc(=CNOC(O)=CCC)cc1 | CCCC(=O)ON=Cc1ccc(C)cc1 | -227.7 | -231.3 | >99 |
| CN(C)C=NOC(O)=CC1CO1 | CN(C)C=NOC(=O)CC1CO1 | -84.9 | -84.7 | >99 |
| CN(C)C=C(O)ON=CB(O)O | CN(C)CC(=O)ON=CB(O)O | -81.1 | -78.5 | >99 |